Tautomeric equilibria (computed, isolated molecules, 298.15 K, from a machine-learned potential, ±0.02 eV)

tautomer A: tautomer B, ΔH (A to B) (eV), ΔG (A to B) (eV), B at equilibrium (%)
CC#CCBC(N)=O: CC#CCBC(=N)O, 0.481, 0.478, <1
CS(=O)(=O)COC(=O)CC(N)=O: CS(=O)(=O)COC(=O)C=C(N)O, 0.285, 0.295, <1
CS(=O)(=O)COC(=O)CC(N)=O: CS(=O)(=O)COC(O)=CC(=N)O, 1.291, 1.296, <1
CS(=O)(=O)COC(=O)CC(N)=O: CS(=O)(=O)COC(O)=CC(N)=O, 0.458, 0.459, <1
CS(=O)(=O)COC(=O)CC(N)=O: CS(=O)(=O)COC(=O)CC(=N)O, 0.615, 0.610, <1
N#CCC(=O)C=CCBr: N#CC=C(O)C=CCBr, 0.042, 0.062, 8